## Computed bond strengths (gas phase, 298.15 K, ±0.5 kcal/mol)

### C=CCOC(=O)CCF

| bond | radicals formed | bond dissociation enthalpy (kcal/mol) |
| --- | --- | --- |
| C-O | [CH2]C=C + [O]C(=O)CCF | 74.9 |
| C-H | C=C[CH]OC(=O)CCF + [H] | 83.6 |
| C-C | [CH2]C(=O)OCC=C + [CH2]F | 87.8 |
| C-C | C=CCO[C]=O + [CH2]CF | 93.7 |
| C-H | C=CCOC(=O)[CH]CF + [H] | 95.9 |
| C-C | [CH]=C + [CH2]OC(=O)CCF | 99.7 |
| C-H | C=CCOC(=O)C[CH]F + [H] | 100.4 |
| C-O | C=CC[O] + O=[C]CCF | 100.8 |
| C-H | C=[C]COC(=O)CCF + [H] | 109.8 |
| C-H | [CH]=CCOC(=O)CCF + [H] | 111.3 |
| C-F | [CH2]CC(=O)OCC=C + [F] | 112.3 |

### O=C1CC(S)CCN1C(F)(F)F

| bond | radicals formed | bond dissociation enthalpy (kcal/mol) |
| --- | --- | --- |
| C-S | O=C1C[CH]CCN1C(F)(F)F + [SH] | 73.8 |
| S-H | O=C1CC([S])CCN1C(F)(F)F + [H] | 88.1 |
| C-H | O=C1[CH]C(S)CCN1C(F)(F)F + [H] | 92.8 |
| C-H | O=C1C[C](S)CCN1C(F)(F)F + [H] | 93.2 |
| C-H | O=C1CC(S)C[CH]N1C(F)(F)F + [H] | 93.8 |
| C-N | O=C1CC(S)CC[N]1 + F[C](F)F | 98.8 |
| C-H | O=C1CC(S)[CH]CN1C(F)(F)F + [H] | 99.3 |
| C-F | O=C1CC(S)CCN1[C](F)F + [F] | 124.3 |

### OCC1CCC(O)C1

| bond | radicals formed | bond dissociation enthalpy (kcal/mol) |
| --- | --- | --- |
| C-C | [CH2]O + OC1C[CH]CC1 | 85.8 |
| C-H | O[CH]C1CCC(O)C1 + [H] | 93.7 |
| C-O | OCC1C[CH]CC1 + [OH] | 95.5 |
| C-H | OCC1CC[C](O)C1 + [H] | 96.2 |
| C-O | [OH] + [CH2]C1CCC(O)C1 | 96.4 |
| C-H | OCC1[CH]CC(O)C1 + [H] | 97.4 |
| C-H | OC[C]1CCC(O)C1 + [H] | 97.6 |
| C-H | OCC1C[CH]C(O)C1 + [H] | 97.6 |
| C-H | OCC1[CH]C(O)CC1 + [H] | 99.0 |
| O-H | [O]CC1CCC(O)C1 + [H] | 105.3 |
| O-H | [O]C1CCC(CO)C1 + [H] | 105.9 |

### CC(=O)OCCc1ccc(C)cc1

| bond | radicals formed | bond dissociation enthalpy (kcal/mol) |
| --- | --- | --- |
| C-C | [CH2]OC(C)=O + [CH2]c1ccc(C)cc1 | 77.6 |
| C-H | CC(=O)OC[CH]c1ccc(C)cc1 + [H] | 89.5 |
| C-H | [CH2]c1ccc(CCOC(C)=O)cc1 + [H] | 89.7 |
| C-O | CC([O])=O + [CH2]Cc1ccc(C)cc1 | 90.0 |
| C-C | [CH3] + Cc1ccc(CCO[C]=O)cc1 | 94.1 |
| C-H | [CH2]C(=O)OCCc1ccc(C)cc1 + [H] | 98.5 |
| C-H | CC(=O)O[CH]Cc1ccc(C)cc1 + [H] | 98.8 |
| C-O | C[C]=O + Cc1ccc(CC[O])cc1 | 100.1 |
| C-C | CC(=O)OCCc1cc[c]cc1 + [CH3] | 103.3 |
| C-C | [CH2]COC(C)=O + Cc1cc[c]cc1 | 104.3 |
| C-H | CC(=O)OCCc1[c]cc(C)cc1 + [H] | 112.4 |
| C-H | CC(=O)OCCc1c[c]c(C)cc1 + [H] | 112.4 |

### NCC1CC(S)C(=O)O1

| bond | radicals formed | bond dissociation enthalpy (kcal/mol) |
| --- | --- | --- |
| C-S | NCC1C[CH]C(=O)O1 + [SH] | 68.2 |
| C-H | NCC1C[C](S)C(=O)O1 + [H] | 83.7 |
| C-C | [CH2]N + O=C1O[CH]CC1S | 84.4 |
| C-N | [NH2] + [CH2]C1CC(S)C(=O)O1 | 88.2 |
| S-H | NCC1CC([S])C(=O)O1 + [H] | 88.7 |
| C-H | N[CH]C1CC(S)C(=O)O1 + [H] | 92.1 |
| C-H | NC[C]1CC(S)C(=O)O1 + [H] | 98.0 |
| C-H | NCC1[CH]C(S)C(=O)O1 + [H] | 99.5 |
| N-H | [NH]CC1CC(S)C(=O)O1 + [H] | 101.4 |

### COC(O)(Cc1ccc(Cl)cc1)OC(C)=O

| bond | radicals formed | bond dissociation enthalpy (kcal/mol) |
| --- | --- | --- |
| C-C | CO[C](O)OC(C)=O + [CH2]c1ccc(Cl)cc1 | 79.7 |
| C-O | [CH3] + CC(=O)OC([O])(O)Cc1ccc(Cl)cc1 | 88.1 |
| C-H | COC(O)([CH]c1ccc(Cl)cc1)OC(C)=O + [H] | 91.8 |
| C-O | C[O] + CC(=O)O[C](O)Cc1ccc(Cl)cc1 | 93.4 |
| C-C | COC(O)(Cc1ccc(Cl)cc1)O[C]=O + [CH3] | 95.4 |
| C-O | CO[C](O)Cc1ccc(Cl)cc1 + CC([O])=O | 96.5 |
| C-Cl | COC(O)(Cc1cc[c]cc1)OC(C)=O + [Cl] | 97.2 |
| C-H | [CH2]C(=O)OC(O)(Cc1ccc(Cl)cc1)OC + [H] | 98.7 |
| C-H | [CH2]OC(O)(Cc1ccc(Cl)cc1)OC(C)=O + [H] | 99.2 |
| C-O | COC([O])(O)Cc1ccc(Cl)cc1 + C[C]=O | 103.9 |
| C-O | CO[C](Cc1ccc(Cl)cc1)OC(C)=O + [OH] | 105.6 |
| C-C | [CH2]C(O)(OC)OC(C)=O + Clc1cc[c]cc1 | 106.7 |
| C-H | COC(O)(Cc1[c]cc(Cl)cc1)OC(C)=O + [H] | 112.9 |
| O-H | COC([O])(Cc1ccc(Cl)cc1)OC(C)=O + [H] | 113.7 |
| C-H | COC(O)(Cc1c[c]c(Cl)cc1)OC(C)=O + [H] | 114.3 |

### CC(C)c1ccc2nc(CN)[nH]c2c1

| bond | radicals formed | bond dissociation enthalpy (kcal/mol) |
| --- | --- | --- |
| C-N | [CH2]c1nc2ccc(C(C)C)cc2[nH]1 + [NH2] | 75.3 |
| C-C | [CH3] + C[CH]c1ccc2nc(CN)[nH]c2c1 | 75.9 |
| C-H | CC(C)c1ccc2nc([CH]N)[nH]c2c1 + [H] | 83.6 |
| C-H | C[C](C)c1ccc2nc(CN)[nH]c2c1 + [H] | 86.9 |
| N-H | CC(C)c1ccc2c(c1)[N]C(CN)=N2 + [H] | 98.7 |
| N-H | CC(C)c1ccc2nc(C[NH])[nH]c2c1 + [H] | 99.9 |
| C-C | C[CH]C + NCc1nc2cc[c]cc2[nH]1 | 100.7 |
| C-H | [CH2]C(C)c1ccc2nc(CN)[nH]c2c1 + [H] | 101.4 |
| C-C | CC(C)c1ccc2n[c][nH]c2c1 + [CH2]N | 103.2 |
| C-H | CC(C)c1[c]cc2nc(CN)[nH]c2c1 + [H] | 112.2 |
| C-H | CC(C)c1[c]c2[nH]c(CN)nc2cc1 + [H] | 112.9 |
| C-H | CC(C)c1c[c]c2nc(CN)[nH]c2c1 + [H] | 114.1 |

### C=CC(Cl)OCC=C[Si](C)(C)C

| bond | radicals formed | bond dissociation enthalpy (kcal/mol) |
| --- | --- | --- |
| C-Cl | C=C[CH]OCC=C[Si](C)(C)C + [Cl] | 69.4 |
| C-O | C=CC([O])Cl + [CH2]C=C[Si](C)(C)C | 73.0 |
| C-O | C=C[CH]Cl + C[Si](C)(C)C=CC[O] | 74.0 |
| C-H | C=CC(Cl)O[CH]C=C[Si](C)(C)C + [H] | 82.2 |
| C-H | C=C[C](Cl)OCC=C[Si](C)(C)C + [H] | 84.2 |
| C-Si | C=CC(Cl)OCC=C[Si](C)C + [CH3] | 91.2 |
| C-C | [CH2]OC(Cl)C=C + [CH]=C[Si](C)(C)C | 96.6 |
| C-C | [CH]=C + C[Si](C)(C)C=CCO[CH]Cl | 100.6 |
| C-H | [CH2][Si](C)(C)C=CCOC(Cl)C=C + [H] | 101.4 |
| C-H | C=CC(Cl)OCC=[C][Si](C)(C)C + [H] | 101.5 |
| C-Si | [CH]=CCOC(Cl)C=C + C[Si](C)C | 102.7 |
| C-H | C=CC(Cl)OC[C]=C[Si](C)(C)C + [H] | 106.2 |
| C-H | C=[C]C(Cl)OCC=C[Si](C)(C)C + [H] | 109.8 |
| C-H | [CH]=CC(Cl)OCC=C[Si](C)(C)C + [H] | 112.2 |